**Stick-man of single atoms of Br and K, K9Br9, calculated**

Start (Å):
K 1.60 2.80 -0.07
K -1.63 2.76 0.01
K -3.30 -0.04 -0.08
K -1.55 -2.85 0.08
K 1.68 -2.78 -0.03
Br -0.09 -6.52 -0.03
Br -0.07 -9.81 -0.03
Br 0.07 -13.07 -0.00
K -7.52 -6.34 0.03
K -4.36 -6.40 -0.04
K 4.75 -3.81 0.10
K 7.60 -2.12 0.16
Br -5.52 -21.72 0.09
Br -3.97 -19.30 0.09
Br -2.44 -16.70 0.03
Br 2.47 -16.78 0.08
Br 3.92 -19.27 -0.00
Br 5.45 -21.88 -0.00

Relaxed: K9Br9
Energy released: 3719 kJ/mol, ±2%